**Geometry and vibrations, computed (gas phase, Å, at the energy minimum)**

**C=C[C@H](CC(C)=O)OC/C=C/[N+](=O)[O-], C9H13NO4**

27
C=C[C@H](CC(C)=O)OC/C=C/[N+](=O)[O-] C9H13NO4
O -2.6563 0.5888 0.1055
H 1.3721 -0.5804 -4.2260
C 0.4121 -1.6909 0.0535
C -0.2524 0.1649 -1.2372
H 1.1452 -3.1619 1.5297
H 1.0237 -2.0816 -0.7688
C -2.1862 2.8290 0.7621
O 2.3023 -0.8560 4.3288
H -1.3992 2.9459 1.5085
C 0.6190 -0.5808 -3.4517
C 1.3961 -1.2417 2.2805
N 1.9793 -1.7213 3.5241
H -1.1056 -0.4696 -1.4960
O 2.1141 -2.9237 3.6975
C 1.0156 -2.1033 1.3474
H -3.1521 2.7895 1.2550
H -2.1318 3.6925 0.0991
C -0.7529 1.5636 -0.9517
H -1.0740 2.0461 -1.8788
H 1.6653 0.7121 -2.1673
H 1.3237 -0.1704 2.2337
H -0.2703 -1.1740 -3.6220
O 0.3158 -0.2904 -0.0094
H 0.0546 2.1713 -0.5390
H -0.5833 -2.1436 -0.0386
C -1.9416 1.5590 -0.0051
C 0.7669 0.1271 -2.3335

Vibrational wavenumbers, cm⁻¹: 15, 33, 36, 61, 71, 86, 100, 137, 146, 176, 224, 246, 248, 288, 338, 371, 418, 474, 510, 537, 591, 614, 681, 706, 769, 830, 848, 849, 925, 950, 957, 968, 982, 1005, 1016, 1023, 1050, 1104, 1122, 1157, 1178, 1207, 1241, 1260, 1270, 1297, 1300, 1318, 1360, 1391, 1395, 1409, 1440, 1452, 1467, 1473, 1486, 1502, 1589, 1692, 1719, 1780, 2986, 3017, 3036, 3041, 3044, 3092, 3112, 3142, 3155, 3165, 3198, 3238, 3280
Zero-point energy: 565 kJ/mol
Entropy at 298.15 K (vibrations below 60 cm^-1 counted as 60): 533.0 J/(mol K)
Rotational constants (GHz): 0.862, 0.335, 0.267

**C=C[C@H](CC(C)=O)OC/C=C\[N+](=O)[O-], C9H13NO4**

27
C=C[C@H](CC(C)=O)OC/C=C\[N+](=O)[O-] C9H13NO4
C 1.2803 -1.8102 -0.6165
H -0.7828 -1.3745 -0.2774
C 0.2974 0.2226 1.3390
C 0.4436 1.6031 1.8847
O 0.3296 1.6016 5.3859
O -2.4434 0.0276 -1.5139
C 1.2322 -3.0133 -0.0484
H -2.6290 1.6121 -3.4804
H 2.1031 -3.6501 0.0054
C -0.2197 -0.5361 -2.1612
H 0.6024 0.0417 -2.5865
H 0.5535 2.3775 1.1361
H 0.5550 3.0304 3.4720
O 0.3417 0.3416 -0.0699
H -1.2842 0.7959 -4.3273
H 2.2101 -1.4331 -1.0295
C -1.6138 1.2400 -3.3877
H -0.9359 2.0662 -3.1682
H 1.0921 -0.4299 1.7095
H -0.3231 -1.4444 -2.7605
C -1.5248 0.2339 -2.2739
H -0.6523 -0.2185 1.6572
C 0.0956 -0.8996 -0.7258
C 0.4505 2.0084 3.1520
N 0.3144 1.0987 4.2699
H 0.3110 -3.3919 0.3756
O 0.1962 -0.0995 4.0401

Vibrational wavenumbers, cm⁻¹: 18, 20, 32, 50, 61, 83, 104, 130, 149, 186, 209, 274, 308, 336, 364, 374, 395, 464, 484, 535, 614, 633, 641, 703, 783, 821, 829, 856, 923, 936, 954, 958, 982, 988, 1020, 1046, 1066, 1090, 1120, 1146, 1161, 1207, 1224, 1250, 1261, 1298, 1317, 1342, 1367, 1389, 1399, 1406, 1429, 1455, 1467, 1473, 1485, 1488, 1583, 1693, 1709, 1780, 3017, 3030, 3040, 3044, 3058, 3095, 3110, 3142, 3153, 3164, 3185, 3238, 3261
Zero-point energy: 565 kJ/mol
Entropy at 298.15 K (vibrations below 60 cm^-1 counted as 60): 531.3 J/(mol K)
Rotational constants (GHz): 1.050, 0.307, 0.259

**NC(=O)COC(=O)OCCCl, C5H8ClNO4**

19
NC(=O)COC(=O)OCCCl C5H8ClNO4
H -0.5065 0.4388 2.8810
O 1.1047 -0.4444 -1.1511
N 0.0150 -0.1842 3.4677
O 0.2500 0.0224 0.8845
C 1.1173 -0.9709 1.4448
H -1.2171 0.5559 -4.0568
H -1.0179 2.3378 -2.3122
O 1.5767 -1.8262 3.5934
H 0.8975 -1.9469 1.0188
H 0.5074 1.4530 -2.5863
C 0.9223 -1.0349 2.9452
H -0.8026 -0.6626 -2.8371
C 0.3586 0.1692 -0.4364
C -1.2457 0.3141 -2.9979
Cl -2.9581 0.2185 -2.5181
H 2.1559 -0.7268 1.2350
O -0.5004 1.1141 -0.8126
H -0.1411 -0.2070 4.4581
C -0.5158 1.3800 -2.2201

Vibrational wavenumbers, cm⁻¹: 21, 34, 59, 80, 109, 138, 178, 226, 293, 295, 334, 396, 485, 524, 546, 592, 673, 694, 739, 804, 860, 902, 980, 994, 1029, 1046, 1093, 1110, 1166, 1240, 1262, 1295, 1316, 1349, 1381, 1422, 1434, 1487, 1488, 1494, 1621, 1779, 1808, 3080, 3091, 3101, 3147, 3153, 3172, 3609, 3750
Zero-point energy: 376 kJ/mol
Entropy at 298.15 K (vibrations below 60 cm^-1 counted as 60): 461.2 J/(mol K)
Rotational constants (GHz): 2.162, 0.364, 0.340

**CC(=O)Oc1cccc(C(=O)CBr)c1, C10H9BrO3**

23
CC(=O)Oc1cccc(C(=O)CBr)c1 C10H9BrO3
H 2.8033 -0.1974 -2.6220
O 0.1554 3.6815 -1.4770
H 2.1186 -2.0391 -1.0912
H -1.9980 -3.6477 2.1392
H -1.8610 3.9220 -0.0729
C -0.8994 -2.2447 0.9916
C -1.3694 2.9919 0.1832
C -0.9627 -3.3773 1.9685
H -0.4886 -3.0814 2.9016
H -2.0691 2.1626 0.1992
C -0.2076 2.7713 -0.7627
C 0.6772 -0.8363 -0.0801
Br -0.7008 3.1965 1.9973
C 0.4388 1.4293 -0.8177
C 1.4299 1.2145 -1.7780
O 0.4013 -1.8784 0.7961
C 0.0614 0.3995 0.0423
H 1.7041 2.0299 -2.4306
H -0.4117 -4.2284 1.5737
O -1.8300 -1.7243 0.4454
H -0.6860 0.5468 0.8054
C 2.0362 -0.0273 -1.8805
C 1.6583 -1.0634 -1.0307

Vibrational wavenumbers, cm⁻¹: 26, 41, 44, 72, 86, 94, 127, 169, 206, 272, 317, 366, 386, 435, 483, 504, 533, 560, 597, 637, 676, 693, 728, 767, 822, 875, 906, 914, 944, 953, 1006, 1019, 1031, 1053, 1071, 1105, 1140, 1176, 1224, 1238, 1248, 1310, 1329, 1348, 1410, 1466, 1475, 1480, 1487, 1526, 1639, 1651, 1742, 1823, 3068, 3111, 3143, 3185, 3194, 3195, 3210, 3219, 3232
Zero-point energy: 447 kJ/mol
Entropy at 298.15 K (vibrations below 60 cm^-1 counted as 60): 501.7 J/(mol K)
Rotational constants (GHz): 0.662, 0.334, 0.245